Enthalpies of isomers (calculated, isolated molecules, 298.15 K)

**C4H7F3Si (±0.016 eV)**

| isomer | enthalpy above the lowest of these (eV) |
| --- | --- |
| FC(F)(F)[C@@H]1C[C@H]1[SiH3] | 0.222 |
| C/C(=C\[SiH3])C(F)(F)F | 0.000 |

**C4H10BClO4 (±0.009 eV)**

| isomer | enthalpy above the lowest of these (eV) |
| --- | --- |
| OB(O)[C@@H](O)[C@H](O)CCCl | 0.011 |
| OB(O)[C@@H](O)[C@@H](O)CCCl | 0.000 |

**C14H12N5OPS (±0.04 eV)**

| isomer | enthalpy above the lowest of these (eV) |
| --- | --- |
| C#Cc1c(Oc2nnc[nH]2)nc(C=C)c2nc(P(C)C)sc12 | 2.406 |
| C[P@@](CCc1cc(C#N)cs1)c1ncc(C#N)c(C(N)=O)n1 | 0.000 |

**C15H20OSi (±0.03 eV)**

| isomer | enthalpy above the lowest of these (eV) |
| --- | --- |
| C[Si](C)(C)[C@H]1C=C[C@@H](Oc2ccccc2)C=C1 | 0.342 |
| C=C/C=C(\C(=O)c1ccc(C)cc1)[Si](C)(C)C | 0.000 |

**C5H9F3O3 (±0.02 eV)**

| isomer | enthalpy above the lowest of these (eV) |
| --- | --- |
| CC[C@@](O)(OC)OC(F)(F)F | 0.000 |
| COC(C)(OC)OC(F)(F)F | 0.520 |
| CO[C@@](C)(O)COC(F)(F)F | 0.269 |

**C4H8N2O2 (±0.008 eV)**

| isomer | enthalpy above the lowest of these (eV) |
| --- | --- |
| NC/C=C\CON=O | 0.071 |
| NC/C=C/CON=O | 0.000 |

**C18H24F3NOS (±0.015 eV)**

| isomer | enthalpy above the lowest of these (eV) |
| --- | --- |
| C[C@@H](n1ccc2c1CCCC2)[C@@]12CCCS[C@@H]1[C@H](OC(F)(F)F)C2 | 0.180 |
| C[C@@H](n1ccc2c1CCCC2)[C@@]12CCCS[C@H]1[C@@H](OC(F)(F)F)C2 | 0.778 |
| C[C@@H](n1ccc2c1CCCC2)[C@]12CCCS[C@H]1[C@@H](OC(F)(F)F)C2 | 0.152 |
| C[C@@H](n1ccc2c1CCCC2)[C@@]12CCCS[C@@H]1[C@@H](OC(F)(F)F)C2 | 0.000 |

**C6H9NO3S (±0.009 eV)**

| isomer | enthalpy above the lowest of these (eV) |
| --- | --- |
| CS(=O)(=O)/C=C\[C@@H](O)CC#N | 0.011 |
| CS(=O)(=O)/C=C/[C@@H](O)CC#N | 0.000 |